Isomers of C11H16OS (computed, gas phase, 298.15 K, ±0.6 kcal/mol):

isomer,ΔH relative to the lowest isomer listed (kcal/mol)
O[C@H](c1ccsc1)C1CCCCC1,0.0
CC(C)(C)c1cccc(OCS)c1,6.7
OCC[C@H]1CC[C@@H](c2cccs2)C1,7.9
OC[C@H](Cc1cccs1)C1CCC1,25.5